**Enthalpies of isomers of C7H11NO2, calculated (gas phase, 298.15 K, ±0.2 kcal/mol)**

isomer: relative enthalpy (kcal/mol)
C=C/C=C(\CN)C(=O)CO: 0.0
C=C/C=C(/CN)C(=O)CO: 2.0